Calculated positions (Å), relaxed molecules. Atoms in the order of the SMILES, hydrogens last

C=C(CC#N)CO/C=C\CN

Positions:
C1 2.490 0.898 -1.402
C2 1.540 0.892 -0.468
C3 1.670 0.081 0.797
C4 1.404 0.889 1.990
N5 1.161 1.544 2.911
C6 0.265 1.670 -0.627
O7 -0.877 0.867 -0.344
C8 -1.085 -0.132 -1.254
C9 -1.705 -1.269 -0.946
C10 -2.209 -1.673 0.410
N11 -1.318 -1.259 1.496
H12 3.421 0.366 -1.266
H13 2.357 1.444 -2.326
H14 2.665 -0.351 0.874
H15 0.933 -0.728 0.803
H16 0.198 2.084 -1.636
H17 0.222 2.485 0.093
H18 -0.740 0.081 -2.261
H19 -1.886 -1.945 -1.770
H20 -2.274 -2.760 0.436
H21 -3.234 -1.298 0.532
H22 -1.659 -1.636 2.370
H23 -1.334 -0.251 1.586

C=CCC(=N)N

Positions:
C1 -1.152 0.378 -1.858
C2 -0.863 0.691 -0.596
C3 0.524 0.691 -0.025
C4 0.703 -0.358 1.053
N5 1.136 -0.153 2.238
N6 0.415 -1.638 0.641
H7 -0.372 0.118 -2.563
H8 -2.170 0.386 -2.221
H9 -1.665 0.950 0.088
H10 1.244 0.494 -0.821
H11 0.754 1.664 0.408
H12 1.360 0.828 2.360
H13 0.362 -2.315 1.382
H14 -0.273 -1.734 -0.085

CO/C(CCO)=N/CF

Positions:
C1 -0.405 2.228 1.054
O2 0.374 1.212 0.416
C3 -0.245 0.032 0.211
C4 0.657 -0.962 -0.468
C5 1.728 -0.336 -1.352
O6 2.782 0.254 -0.618
N7 -1.448 -0.115 0.591
C8 -2.083 -1.371 0.351
F9 -1.377 -2.429 0.916
H10 0.253 3.086 1.133
H11 -1.281 2.463 0.455
H12 -0.730 1.892 2.036
H13 0.036 -1.635 -1.061
H14 1.135 -1.574 0.297
H15 2.185 -1.119 -1.954
H16 1.274 0.389 -2.035
H17 2.383 0.939 -0.075
H18 -3.064 -1.370 0.816
H19 -2.176 -1.583 -0.716

CSC/C=C/[SiH3]

Positions:
C1 0.643 -0.641 -2.309
S2 0.949 -2.066 -1.254
C3 -0.299 -1.747 0.024
C4 0.033 -0.529 0.819
C5 -0.666 0.614 0.783
Si6 -0.169 2.119 1.743
H7 0.784 0.288 -1.760
H8 1.365 -0.690 -3.122
H9 -0.362 -0.678 -2.723
H10 -1.280 -1.660 -0.442
H11 -0.291 -2.641 0.650
H12 0.936 -0.596 1.419
H13 -1.555 0.638 0.157
H14 -1.256 2.555 2.642
H15 0.138 3.244 0.836
H16 1.029 1.793 2.541